Computed reaction enthalpies from bond strengths (isolated molecules, 298.15 K, bond dissociation enthalpies in kcal/mol, ±0.5 kcal/mol)

CC(=O)CCC=C=CC(F)F + hydrogen chloride, Cl → acetyl chloride, CC(=O)Cl + CCC=C=CC(F)F; broken C-C in CC(=O)CCC=C=CC(F)F 86.1, Cl-H in hydrogen chloride, Cl 103.0; formed C-Cl in acetyl chloride, CC(=O)Cl 84.2, C-H in CCC=C=CC(F)F 102.1; ΔH 189.1 - 186.3 = 2.8 kcal/mol

CC(=O)CCC=C=CCF + methane, C → ethane, CC + O=CCCC=C=CCF; broken C-C in CC(=O)CCC=C=CCF 86.4, C-H in methane, C 104.7; formed C-C in ethane, CC 90.0, C-H in O=CCCC=C=CCF 90.1; ΔH 191.1 - 180.1 = 11.0 kcal/mol